Reaction thermochemistry, computed (isolated molecules, 298.15 K, from a machine-learned potential, ±0.4 kcal/mol)

| reaction | type | heat of reaction (kcal/mol) |
| --- | --- | --- |
| C=C(C)C=S + Cl = CC(C)(Cl)C=S | addition of hydrogen chloride to the C=C bond | -11.0 |
| C=C(C)C=S + BrBr = CC(Br)(C=S)CBr | addition of bromine to the C=C bond | -22.4 |
| C=C(C)C=S + Br = CC(C=S)CBr | addition of hydrogen bromide to the C=C bond | -9.3 |
| C=C(C)C=S + O = CC(C=S)CO | addition of water to the C=C bond | -3.1 |
| C=CC=S + Cl = CC(Cl)C=S | addition of hydrogen chloride to the C=C bond | -11.5 |
| C=CC=S + Br = CC(Br)C=S | addition of hydrogen bromide to the C=C bond | -13.9 |
| C=CC=S + [H][H] = CCC=S | hydrogenation of the C=C bond | -26.2 |
| C=CC=S + BrBr = S=CC(Br)CBr | addition of bromine to the C=C bond | -22.7 |
| C=CCC=S + C=CC=C = S=CCC1CC=CCC1 | Diels-Alder reaction with 1,3-butadiene | -40.5 |
| C=CCC=S + Br = S=CCCCBr | addition of hydrogen bromide to the C=C bond | -17.3 |
| C=CCC=S + ClCl = C=CC(Cl)C=S + Cl | chlorination of a saturated carbon | -28.2 |
| C=CCC=S + BrBr = S=CCC(Br)CBr | addition of bromine to the C=C bond | -29.0 |
| CC(=O)C=S + [H][H] = CC(O)C=S | hydrogenation of the C=O bond | -18.2 |
| CC(=O)C=S + CO = COC(C)(O)C=S | addition of methanol to the carbonyl group | -10.8 |
| CC(=O)C=S + O = CC(O)(O)C=S | hydration of the carbonyl group | -6.7 |
| CC(=O)C=S + NO = CC(C=S)=NO + O | oxime formation | -16.4 |